Geometry, calculated (gas phase, Å, at the energy minimum):

C=C(C)/C(=C/C1CC1)C1CC1, C11H16:

Rotational constants (GHz): 1.523, 0.747, 0.580

27
C11H16
H 1.23 0.08 -2.99
C 0.38 0.15 -2.32
C 1.48 1.35 0.51
H 2.00 3.49 0.19
H 3.44 1.85 1.44
H -3.39 -1.03 1.49
H 1.07 -1.58 -1.15
H 1.97 1.08 -0.42
H -0.16 0.80 1.82
H -1.67 -0.67 -2.20
H -1.28 -2.94 -0.51
H -0.49 -1.76 -3.07
H 2.09 1.57 2.63
H -2.56 0.59 1.15
C 0.29 0.57 0.86
C 0.29 -0.84 -1.19
C 1.52 2.81 0.88
H -0.59 -3.03 1.10
C -0.64 -0.95 -2.37
C -1.43 -2.63 0.52
C -1.47 -1.13 0.62
C 2.38 1.83 1.62
H -2.35 -3.07 0.89
H 0.66 3.21 1.39
C -2.53 -0.49 1.12
H 0.04 1.15 -2.13
C -0.27 -0.41 0.13

C=C(C)/C(=C\C1CC1)C1CC1, C11H16:

Rotational constants (GHz): 1.424, 0.783, 0.573

27
C11H16
C 1.82 0.11 -0.69
C 1.95 1.05 -1.85
H -2.93 1.80 2.21
H -1.72 2.85 1.34
H 1.08 -0.86 -2.53
C -2.34 1.96 1.32
H 0.66 -3.45 0.83
C -2.90 1.53 0.01
C 0.46 -1.32 0.86
C 1.97 -0.43 -2.09
H -3.88 1.08 -0.00
H -2.67 2.13 -0.86
H 2.71 0.01 -0.07
H -0.26 1.75 -0.55
H 0.12 -2.75 -0.70
C 0.78 -2.61 0.16
C 0.14 -1.29 2.16
H 2.90 -0.90 -2.36
H 1.80 -2.61 -0.22
H -0.06 -0.36 2.66
H -2.03 -0.21 1.06
H 0.09 -2.20 2.74
C -0.44 0.84 0.01
C -1.77 0.75 0.63
C 0.55 -0.07 0.06
H 1.07 1.59 -2.16
H 2.88 1.60 -1.95